Tautomers, computed (gas phase, 298.15 K, ±0.014 to 0.04 eV):

tautomer A	tautomer B	ΔH (A to B) (eV)	ΔG (A to B) (eV)	B at equilibrium (%)
O=c1[nH]oc(=NO)[nH]1	ONc1nc(O)no1	0.062	0.075	5
ON=c1nc(O)[nH]o1	ONc1nc(O)no1	-0.524	-0.532	>99
ON=c1[nH]c(O)no1	ONc1nc(O)no1	-0.273	-0.246	>99
O=c1nc(NO)o[nH]1	ONc1nc(O)no1	-0.076	-0.079	96
ON=c1[nH]cc(Br)[nH]1	ONc1ncc(Br)[nH]1	-0.260	-0.252	>99
ONc1nc(Br)c[nH]1	ONc1ncc(Br)[nH]1	0.063	0.056	10
ON=c1ncc2[nH]nnc2[nH]1	ONc1ncc2[nH]nnc2n1	-0.227	-0.214	>99
ONc1ncc2nn[nH]c2n1	ONc1ncc2[nH]nnc2n1	0.202	0.203	<1
ONc1ncc2nnnc-2[nH]1	ONc1ncc2[nH]nnc2n1	-0.403	-0.403	>99
ONc1nc2nnnc-2c[nH]1	ONc1ncc2[nH]nnc2n1	-0.579	-0.576	>99
ON=c1[nH]cccc1OCCNc1cccc2ccccc12	ONc1ncccc1OCCNc1cccc2ccccc12	-0.094	-0.125	>99
ON=c1nco[nH]1	ONc1ncon1	-0.501	-0.511	>99
ON=c1[nH]nn[nH]1	ONc1nn[nH]n1	-0.249	-0.201	>99
ONc1nnn[nH]1	ONc1nn[nH]n1	-0.008	-0.013	62
ON=c1nn[nH][nH]1	ONc1nn[nH]n1	-0.895	-0.912	>99
O=NC1=NNNN1	ONc1nn[nH]n1	-2.246	-2.253	>99